Calculated bonds broken and formed (isolated molecules, 298.15 K, bond dissociation enthalpies in kJ/mol, ±2 kJ/mol)

CCC1CCC(OC)CC1 + OO (hydrogen peroxide) -> O (water) + CCC1CCC(OC)CC1O; broken H-C in CCC1CCC(OC)CC1 413.2, O-O in OO (hydrogen peroxide) 209.5; formed H-O in O (water) 496.4, C-O in CCC1CCC(OC)CC1O 396.8; ΔH 622.7 - 893.2 = -270.5 kJ/mol

N#CCC#COc1ccccc1 + Br (hydrogen bromide) -> BrCC#COc1ccccc1 + C#N (hydrogen cyanide); broken C-C in N#CCC#COc1ccccc1 442.3, Br-H in Br (hydrogen bromide) 364.7; formed C-Br in BrCC#COc1ccccc1 239.3, C-H in C#N (hydrogen cyanide) 528.3; ΔH 807.0 - 767.6 = 39.4 kJ/mol

CC(C)CN(C)N=O + N (ammonia) -> CN(CN)N=O + CCC (propane); broken C-C in CC(C)CN(C)N=O 327.7, N-H in N (ammonia) 448.6; formed C-N in CN(CN)N=O 326.4, C-H in CCC (propane) 411.8; ΔH 776.3 - 738.2 = 38.1 kJ/mol